**Computed reaction enthalpies from bond strengths (isolated molecules, 298.15 K, bond dissociation enthalpies in kcal/mol, machine-learned potential, ±0.5 kcal/mol)**

N#CCNC(=O)OCCO + S (hydrogen sulfide) -> N#CCNC(=O)OCS + CO (methanol)
Broken: C-C in N#CCNC(=O)OCCO 87.9, S-H in S (hydrogen sulfide) 90.9
Formed: C-S in N#CCNC(=O)OCS 75.1, C-H in CO (methanol) 96.0
ΔH = 178.8 - 171.1 = 7.7 kcal/mol

N#CCNC(=O)OC[N+](=O)[O-] + N (ammonia) -> N#CCNN + O=COC[N+](=O)[O-]
Broken: N-C in N#CCNC(=O)OC[N+](=O)[O-] 105.0, N-H in N (ammonia) 107.2
Formed: N-N in N#CCNN 67.2, C-H in O=COC[N+](=O)[O-] 101.7
ΔH = 212.2 - 168.9 = 43.3 kcal/mol

N#CCNC(=O)OCc1ccccc1 + C (methane) -> CCNC(=O)OCc1ccccc1 + C#N (hydrogen cyanide)
Broken: C-C in N#CCNC(=O)OCc1ccccc1 110.5, C-H in C (methane) 104.7
Formed: C-C in CCNC(=O)OCc1ccccc1 84.2, C-H in C#N (hydrogen cyanide) 126.3
ΔH = 215.2 - 210.5 = 4.7 kcal/mol

N#CCOC(=O)NCC(N)=O + N (ammonia) -> NCOC(=O)NCC(N)=O + C#N (hydrogen cyanide)
Broken: C-C in N#CCOC(=O)NCC(N)=O 114.3, N-H in N (ammonia) 107.2
Formed: C-N in NCOC(=O)NCC(N)=O 90.9, C-H in C#N (hydrogen cyanide) 126.3
ΔH = 221.5 - 217.2 = 4.3 kcal/mol

N#CCOC(=O)NCCO + Br (hydrogen bromide) -> OCBr + CNC(=O)OCC#N
Broken: C-C in N#CCOC(=O)NCCO 82.8, Br-H in Br (hydrogen bromide) 87.2
Formed: C-Br in OCBr 68.7, C-H in CNC(=O)OCC#N 94.8
ΔH = 170.0 - 163.5 = 6.5 kcal/mol

NC(=O)CNC(=O)OCBr + C (methane) -> CC(=O)CNC(=O)OCBr + N (ammonia)
Broken: C-N in NC(=O)CNC(=O)OCBr 101.2, C-H in C (methane) 104.7
Formed: C-C in CC(=O)CNC(=O)OCBr 85.6, N-H in N (ammonia) 107.2
ΔH = 205.9 - 192.8 = 13.1 kcal/mol